# Electron affinities of radicals (calculated, isolated molecules, 298.15 K, machine-learned potential, ±0.02 eV)

radical	anion	electron affinity (eV)
[CH2]C(=O)OCN(C)C	[CH2-]C(=O)OCN(C)C	1.745
[NH]C(=O)COC(=O)NCCO	[NH-]C(=O)COC(=O)NCCO	3.558
NC(=O)[CH]OC(=O)NCCO	NC(=O)[CH-]OC(=O)NCCO	2.048
NC(=O)COC(=O)[N]CCO	NC(=O)COC(=O)[N-]CCO	3.351
NC(=O)COC(=O)NCC[O]	NC(=O)COC(=O)NCC[O-]	3.222
C=CC([O])=CC(=O)C[N+](=O)[O-]	C=CC([O-])=CC(=O)C[N+](=O)[O-]	3.586
COC([O])(CO)C(F)(F)F	COC([O-])(CO)C(F)(F)F	3.616